Effects of one substituent, calculated (gas phase, 298.15 K, ±3 kJ/mol)

Addition of hydrogen cyanide to the carbonyl group with C#N

substituent: molecule | product | reaction enthalpy (kJ/mol)
phenoxy: O=CC(=O)Oc1ccccc1 | N#CC(O)C(=O)Oc1ccccc1 | -74.1
amino: NC(=O)C=O | N#CC(O)C(N)=O | -61.9
chloro: O=CC(=O)Cl | N#CC(O)C(=O)Cl | -63.8
bromo: O=CC(=O)Br | N#CC(O)C(=O)Br | -62.9
acetoxy: CC(=O)OC(=O)C=O | CC(=O)OC(=O)C(O)C#N | -66.0

Hydrogenation of the C=O bond with [H][H]

fluoro: O=C(CF)c1cccc(-c2ccccc2)c1 | OC(CF)c1cccc(-c2ccccc2)c1 | -73.3
methoxy: COCC(=O)c1cccc(-c2ccccc2)c1 | COCC(O)c1cccc(-c2ccccc2)c1 | -69.8
methylthio: CSCC(=O)c1cccc(-c2ccccc2)c1 | CSCC(O)c1cccc(-c2ccccc2)c1 | -57.4
carboxy: O=C(O)CC(=O)c1cccc(-c2ccccc2)c1 | O=C(O)CC(O)c1cccc(-c2ccccc2)c1 | -61.4
amino: NCC(=O)c1cccc(-c2ccccc2)c1 | NCC(O)c1cccc(-c2ccccc2)c1 | -61.1